## Enthalpies of homolysis (computed, isolated molecules, 298.15 K, from a machine-learned potential, ±0.6 kcal/mol)

### COc1cc2cccc([N+](=O)[O-])c2[nH]1

{"bond": "C-O", "radicals_formed": "methyl radical, [CH3] + [O]c1cc2cccc([N+](=O)[O-])c2[nH]1", "enthalpy_of_homolysis_kcal_per_mol": 51.7}
{"bond": "C-N", "radicals_formed": "COc1cc2ccc[c]c2[nH]1 + O=[N+][O-]", "enthalpy_of_homolysis_kcal_per_mol": 78.3}
{"bond": "N-H", "radicals_formed": "COC1=Cc2cccc([N+](=O)[O-])c2[N]1 + hydrogen atom, [H]", "enthalpy_of_homolysis_kcal_per_mol": 92.8}
{"bond": "C-H", "radicals_formed": "[CH2]Oc1cc2cccc([N+](=O)[O-])c2[nH]1 + hydrogen atom, [H]", "enthalpy_of_homolysis_kcal_per_mol": 99.4}
{"bond": "C-O", "radicals_formed": "methoxy radical, C[O] + O=[N+]([O-])c1cccc2c[c][nH]c12", "enthalpy_of_homolysis_kcal_per_mol": 109.9}
{"bond": "C-H", "radicals_formed": "COc1cc2[c]ccc([N+](=O)[O-])c2[nH]1 + hydrogen atom, [H]", "enthalpy_of_homolysis_kcal_per_mol": 113.5}
{"bond": "C-H", "radicals_formed": "COc1cc2c[c]cc([N+](=O)[O-])c2[nH]1 + hydrogen atom, [H]", "enthalpy_of_homolysis_kcal_per_mol": 113.7}
{"bond": "C-H", "radicals_formed": "COc1cc2cc[c]c([N+](=O)[O-])c2[nH]1 + hydrogen atom, [H]", "enthalpy_of_homolysis_kcal_per_mol": 115.9}
{"bond": "C-H", "radicals_formed": "COc1[c]c2cccc([N+](=O)[O-])c2[nH]1 + hydrogen atom, [H]", "enthalpy_of_homolysis_kcal_per_mol": 121.1}

### COc1cc2ccccc2[nH]1

{"bond": "C-O", "radicals_formed": "methyl radical, [CH3] + [O]c1cc2ccccc2[nH]1", "enthalpy_of_homolysis_kcal_per_mol": 48.1}
{"bond": "N-H", "radicals_formed": "COC1=Cc2ccccc2[N]1 + hydrogen atom, [H]", "enthalpy_of_homolysis_kcal_per_mol": 83.5}
{"bond": "C-H", "radicals_formed": "[CH2]Oc1cc2ccccc2[nH]1 + hydrogen atom, [H]", "enthalpy_of_homolysis_kcal_per_mol": 99.0}
{"bond": "C-O", "radicals_formed": "methoxy radical, C[O] + [c]1cc2ccccc2[nH]1", "enthalpy_of_homolysis_kcal_per_mol": 108.9}
{"bond": "C-H", "radicals_formed": "COc1cc2c[c]ccc2[nH]1 + hydrogen atom, [H]", "enthalpy_of_homolysis_kcal_per_mol": 112.9}
{"bond": "C-H", "radicals_formed": "COc1cc2[c]cccc2[nH]1 + hydrogen atom, [H]", "enthalpy_of_homolysis_kcal_per_mol": 113.0}
{"bond": "C-H", "radicals_formed": "COc1cc2cc[c]cc2[nH]1 + hydrogen atom, [H]", "enthalpy_of_homolysis_kcal_per_mol": 113.1}
{"bond": "C-H", "radicals_formed": "COc1cc2ccc[c]c2[nH]1 + hydrogen atom, [H]", "enthalpy_of_homolysis_kcal_per_mol": 113.5}
{"bond": "C-H", "radicals_formed": "COc1[c]c2ccccc2[nH]1 + hydrogen atom, [H]", "enthalpy_of_homolysis_kcal_per_mol": 120.5}